**Bond dissociation enthalpy by substituent (computed, isolated molecules, 298.15 K, ±0.5 kcal/mol)**

{"substituent": "propynyl", "molecule": "CC#CNC(=S)NS", "product": "CC#C[N]C(=S)NS + [H]", "bond_dissociation_enthalpy_kcal_per_mol": 87.8}
{"substituent": "phenyl", "molecule": "S=C(NS)Nc1ccccc1", "product": "S=C([N]c1ccccc1)NS + [H]", "bond_dissociation_enthalpy_kcal_per_mol": 92.0}
{"substituent": "silyl", "molecule": "[SiH3]NC(=S)NS", "product": "[SiH3][N]C(=S)NS + [H]", "bond_dissociation_enthalpy_kcal_per_mol": 98.6}
{"substituent": "H", "molecule": "NC(=S)NS", "product": "[NH]C(=S)NS + [H]", "bond_dissociation_enthalpy_kcal_per_mol": 99.7}
{"substituent": "methoxymethyl", "molecule": "COCNC(=S)NS", "product": "COC[N]C(=S)NS + [H]", "bond_dissociation_enthalpy_kcal_per_mol": 100.2}
{"substituent": "aminomethyl", "molecule": "NCNC(=S)NS", "product": "NC[N]C(=S)NS + [H]", "bond_dissociation_enthalpy_kcal_per_mol": 101.7}

{"substituent": "propynyl", "molecule": "C=CC(C#CC)OC(=O)CCN", "product": "C=C[CH]C#CC + NCCC([O])=O", "bond_dissociation_enthalpy_kcal_per_mol": 65.6}
{"substituent": "4-nitrophenyl", "molecule": "C=CC(OC(=O)CCN)c1ccc([N+](=O)[O-])cc1", "product": "C=C[CH]c1ccc([N+](=O)[O-])cc1 + NCCC([O])=O", "bond_dissociation_enthalpy_kcal_per_mol": 67.2}
{"substituent": "4-methylphenyl", "molecule": "C=CC(OC(=O)CCN)c1ccc(C)cc1", "product": "C=C[CH]c1ccc(C)cc1 + NCCC([O])=O", "bond_dissociation_enthalpy_kcal_per_mol": 67.7}
{"substituent": "H", "molecule": "C=CCOC(=O)CCN", "product": "[CH2]C=C + NCCC([O])=O", "bond_dissociation_enthalpy_kcal_per_mol": 74.5}
{"substituent": "phenoxy", "molecule": "C=CC(OC(=O)CCN)Oc1ccccc1", "product": "C=C[CH]Oc1ccccc1 + NCCC([O])=O", "bond_dissociation_enthalpy_kcal_per_mol": 76.1}
{"substituent": "hydroxy", "molecule": "C=CC(O)OC(=O)CCN", "product": "C=C[CH]O + NCCC([O])=O", "bond_dissociation_enthalpy_kcal_per_mol": 77.9}
{"substituent": "fluoro", "molecule": "C=CC(F)OC(=O)CCN", "product": "C=C[CH]F + NCCC([O])=O", "bond_dissociation_enthalpy_kcal_per_mol": 79.1}

{"substituent": "vinyl", "molecule": "C=CCC(C#N)OC(C)=O", "product": "C=C[CH]C(C#N)OC(C)=O + [H]", "bond_dissociation_enthalpy_kcal_per_mol": 88.4}
{"substituent": "dimethylamino", "molecule": "CC(=O)OC(C#N)CN(C)C", "product": "CC(=O)OC(C#N)[CH]N(C)C + [H]", "bond_dissociation_enthalpy_kcal_per_mol": 91.0}
{"substituent": "silyl", "molecule": "CC(=O)OC(C#N)C[SiH3]", "product": "CC(=O)OC(C#N)[CH][SiH3] + [H]", "bond_dissociation_enthalpy_kcal_per_mol": 99.3}
{"substituent": "tert-butyl", "molecule": "CC(=O)OC(C#N)CC(C)(C)C", "product": "CC(=O)OC(C#N)[CH]C(C)(C)C + [H]", "bond_dissociation_enthalpy_kcal_per_mol": 100.0}
{"substituent": "chloromethyl", "molecule": "CC(=O)OC(C#N)CCCl", "product": "CC(=O)OC(C#N)[CH]CCl + [H]", "bond_dissociation_enthalpy_kcal_per_mol": 100.9}
{"substituent": "H", "molecule": "CC(=O)OC(C)C#N", "product": "[CH2]C(C#N)OC(C)=O + [H]", "bond_dissociation_enthalpy_kcal_per_mol": 103.9}
{"substituent": "difluoromethyl", "molecule": "CC(=O)OC(C#N)CC(F)F", "product": "CC(=O)OC(C#N)[CH]C(F)F + [H]", "bond_dissociation_enthalpy_kcal_per_mol": 104.2}